# Conformers (computed, gas phase, atoms numbered as in the SMILES, hydrogens last, machine-learned potential, ±0.4 kJ/mol)

## CN(C)CC(=O)/C=C\CCc1ccccc1

| conformer | shape | energy above the lowest (kJ/mol) |
| --- | --- | --- |
| 1 | C1-N2-C4-C5 68°; N2-C4-C5-O6 -142°; C4-C5-C7-C8 -167°; C7-C8-C9-C10 -88°; C8-C9-C10-C11 174° | 0.00 |
| 2 | C1-N2-C4-C5 -67°; N2-C4-C5-O6 137°; C4-C5-C7-C8 -168°; C7-C8-C9-C10 -85°; C8-C9-C10-C11 176° | 0.53 |
| 3 | C1-N2-C4-C5 -166°; N2-C4-C5-O6 -2°; C4-C5-C7-C8 -139°; C7-C8-C9-C10 101°; C8-C9-C10-C11 -62° | 1.81 |
| 4 | C1-N2-C4-C5 170°; N2-C4-C5-O6 144°; C4-C5-C7-C8 168°; C7-C8-C9-C10 90°; C8-C9-C10-C11 59° | 2.01 |
| 5 | C1-N2-C4-C5 -69°; N2-C4-C5-O6 147°; C4-C5-C7-C8 172°; C7-C8-C9-C10 87°; C8-C9-C10-C11 60° | 2.26 |

## COC(=O)OC[C@@H](C)[C@@H]1CCC[C@@H]1[C@@H](C)n1nc(F)c(F)n1

| conformer | shape | energy above the lowest (kJ/mol) |
| --- | --- | --- |
| 1 | C1-O2-C3-O4 0°; O2-C3-O5-C6 -180°; C3-O5-C6-C7 -176°; O5-C6-C7-C8 61°; C6-C7-C9-C10 -74° | 0.00 |
| 2 | C1-O2-C3-O4 -1°; O2-C3-O5-C6 179°; C3-O5-C6-C7 -104°; O5-C6-C7-C8 57°; C6-C7-C9-C10 -69° | 1.39 |
| 3 | C1-O2-C3-O4 0°; O2-C3-O5-C6 -179°; C3-O5-C6-C7 -176°; O5-C6-C7-C8 63°; C6-C7-C9-C10 -176° | 1.56 |
| 4 | C1-O2-C3-O4 -2°; O2-C3-O5-C6 -11°; C3-O5-C6-C7 -78°; O5-C6-C7-C8 170°; C6-C7-C9-C10 -81° | 2.03 |
| 5 | C1-O2-C3-O4 -5°; O2-C3-O5-C6 -177°; C3-O5-C6-C7 175°; O5-C6-C7-C8 122°; C6-C7-C9-C10 -162° | 4.21 |

## COC(=O)OC[C@@H](C)[C@H]1CCC[C@@H]1[C@@H](C)n1nc(F)c(F)n1

| conformer | shape | energy above the lowest (kJ/mol) |
| --- | --- | --- |
| 1 | C1-O2-C3-O4 -1°; O2-C3-O5-C6 -177°; C3-O5-C6-C7 -170°; O5-C6-C7-C8 174°; C6-C7-C9-C10 168° | 0.00 |
| 2 | C1-O2-C3-O4 0°; O2-C3-O5-C6 -180°; C3-O5-C6-C7 -83°; O5-C6-C7-C8 177°; C6-C7-C9-C10 176° | 3.25 |
| 3 | C1-O2-C3-O4 -1°; O2-C3-O5-C6 179°; C3-O5-C6-C7 173°; O5-C6-C7-C8 62°; C6-C7-C9-C10 174° | 5.35 |
| 4 | C1-O2-C3-O4 0°; O2-C3-O5-C6 -179°; C3-O5-C6-C7 83°; O5-C6-C7-C8 58°; C6-C7-C9-C10 56° | 6.91 |
| 5 | C1-O2-C3-O4 -1°; O2-C3-O5-C6 177°; C3-O5-C6-C7 -81°; O5-C6-C7-C8 -178°; C6-C7-C9-C10 176° | 6.93 |

## CC(C)[C@@H](c1cc(F)nn1CC(F)F)[C@@H](O)S(N)(=O)=O

| conformer | shape | energy above the lowest (kJ/mol) |
| --- | --- | --- |
| 1 | C1-C2-C4-C5 57°; C2-C4-C5-C6 64°; N9-N10-C11-C12 54°; N10-C11-C12-F13 35°; C2-C4-C15-O16 46°; hydrogen bond O16-H···O20 2.22 Å | 0.00 |
| 2 | C1-C2-C4-C5 149°; C2-C4-C5-C6 67°; N9-N10-C11-C12 -83°; N10-C11-C12-F13 176°; C2-C4-C15-O16 56°; hydrogen bond O16-H···O19 2.18 Å | 2.49 |
| 3 | C1-C2-C4-C5 83°; C2-C4-C5-C6 83°; N9-N10-C11-C12 -53°; N10-C11-C12-F13 -66°; C2-C4-C15-O16 -48° | 4.36 |
| 4 | C1-C2-C4-C5 65°; C2-C4-C5-C6 41°; N9-N10-C11-C12 -89°; N10-C11-C12-F13 54°; C2-C4-C15-O16 171°; hydrogen bond O16-H···O20 2.22 Å | 5.07 |
| 5 | C1-C2-C4-C5 157°; C2-C4-C5-C6 60°; N9-N10-C11-C12 -69°; N10-C11-C12-F13 -68°; C2-C4-C15-O16 36° | 6.25 |